Enthalpies of isomers of C14H20F3N3O2SSi (computed, gas phase, 298.15 K, machine-learned potential, ±1.4 kJ/mol)

isomer	relative enthalpy (kJ/mol)
CSC[Si@@](C)(COC(F)(F)F)[C@H]1Cc2c(ccnc2/C=N\O)CN1	9
CSC[Si@@](C)(COC(F)(F)F)[C@@H]1Cc2c(ccnc2/C=N\O)CN1	3
CSC[Si@@](C)(COC(F)(F)F)[C@@H]1Cc2c(ccnc2/C=N/O)CN1	1
CSC[Si@@](C)(COC(F)(F)F)[C@H]1Cc2c(ccnc2/C=N/O)CN1	0